Geometry (calculated, gas phase, Å, at the energy minimum):

15
C5H8O2
H 0.9816 -0.5602 3.0450
H -2.0571 0.8811 -1.4303
H -0.6200 0.9857 -2.4451
H -1.3197 -1.5596 -2.1783
H 2.3135 -0.7291 1.9223
C -0.3676 -0.1776 -0.6828
C 0.8534 0.6921 1.3362
C -1.2222 0.3006 -1.8379
H -0.0293 1.8897 -0.1278
H 0.7524 -1.4480 1.5191
C 1.2317 -0.5960 1.9848
O -1.6840 -0.7703 -2.6030
O -0.1754 -1.3738 -0.5529
H 1.1712 1.5901 1.8552
C 0.1713 0.8753 0.1958

Structure: C/C=C\C(=O)CO

22
C7H13OP
H -1.2223 0.3100 -1.4043
H 0.1370 2.5706 1.1343
H -2.4876 -2.9679 -1.2170
O -0.6698 0.2400 1.8540
H -3.8827 -1.9395 -0.9672
C -0.6267 0.6341 0.7014
H -2.6787 -1.5002 -2.1872
C 1.9219 -0.0545 -0.9478
H 2.4553 1.5985 2.4053
C 2.4458 0.8044 1.6603
H 1.4709 0.1307 -1.9221
C -2.0698 -1.1634 -0.1591
H 2.9491 -0.3776 -1.1149
C -2.8166 -1.9284 -1.1965
H -2.1359 -1.5016 0.8696
H -0.2189 2.3117 -0.5849
C -1.3238 -0.0814 -0.3987
H 3.4563 0.4040 1.5804
C 0.1705 1.8466 0.3206
P 1.9808 1.5014 0.0311
H 1.3794 -0.8577 -0.4488
H 1.7659 0.0202 1.9915

Structure: C/C=C/C(=O)CP(C)C

18
C6H9NO2
C 2.5306 -0.6861 -1.2551
H 1.5155 -1.5231 0.3240
H -0.0389 1.7177 -1.1952
C -0.3927 0.1504 0.2389
H -2.7402 -0.9146 1.3002
H 1.9450 1.1282 -2.1744
H -3.4864 0.6289 1.7251
H -2.0012 0.1016 2.5237
H 2.9702 -2.3524 -0.2220
C 1.5793 0.4640 -1.4018
C -2.5377 0.1173 1.5778
O -0.0468 -0.8345 0.8676
O 3.4688 -0.7397 -2.0375
H -1.5175 1.8546 0.7708
C 0.4145 0.8064 -0.8225
N 2.3213 -1.5894 -0.2821
C -1.7225 0.8130 0.5067
H -2.2612 0.8576 -0.4443

Structure: CCC(=O)/C=C\C(N)=O

21
C8H12O
H -3.1844 1.1242 -1.6282
H 3.2995 -2.8929 1.6200
H 0.9969 -0.6164 -1.8136
C -1.4677 1.2323 -0.2146
C -0.5745 0.6052 -1.1889
H -1.2917 0.9992 0.8211
C 2.4782 -2.1830 1.6976
H 2.8061 -1.3364 2.2969
C 0.4424 -0.2437 -0.9613
H -1.6302 3.0780 -1.4498
H 2.8561 -1.2549 -0.2263
H -3.6599 1.3320 0.1185
H -2.0935 3.2985 0.2977
H -0.7752 0.8666 -2.2250
C -2.9043 1.4592 -0.6404
C 0.8868 -0.7392 0.3609
H 1.7190 -2.5700 -0.2974
H 1.6566 -2.6571 2.2298
C 2.0353 -1.7256 0.3221
O 0.3824 -0.3984 1.4154
C -1.9778 2.6222 -0.5346

Structure: CCC(=O)/C=C\C1CC1

20
C7H10O3
C -0.8308 -0.1509 -0.3962
C 1.6055 -0.6689 -0.2818
O 2.4584 -1.5194 -0.4514
H 1.6098 1.4335 -0.5737
H -0.6523 0.8645 -0.0669
H 4.0201 0.6884 -0.4641
H 1.3817 0.9431 1.0837
H -4.9432 -0.2369 1.0046
H 0.0175 -2.0299 -0.8498
O -2.8917 0.6990 1.3180
H 3.6630 1.9116 0.7615
O -4.4060 -0.5895 0.2840
C 3.4471 0.8958 0.4364
H -2.3798 -1.5802 -0.8286
C 1.9604 0.7271 0.1828
C -2.2531 -0.5104 -0.6719
H 3.7879 0.2054 1.2044
C -3.1776 -0.0567 0.4283
C 0.1849 -1.0066 -0.5344
H -2.6019 -0.0188 -1.5849

Structure: CCC(=O)/C=C/CC(=O)O

20
C7H10O3
H -1.6958 0.7220 1.3162
C 2.3529 -0.6293 1.8821
H -1.4601 -1.4984 -2.6456
H -1.9822 1.2350 -1.3376
C -1.7989 0.1576 -1.3055
H -2.5170 -0.2397 -3.2942
C -0.6999 0.5079 0.9503
H 2.3779 1.4847 1.8417
C 1.8046 0.6981 1.3606
H -2.6695 -0.2677 -0.7971
O 0.3548 -0.7173 -0.7844
C 0.3538 0.8436 1.7096
H 1.9489 0.7422 0.2823
H 0.1483 1.2737 2.6822
C -1.6287 -0.4252 -2.6945
O 2.0134 -1.6995 1.1594
C -0.6145 -0.0742 -0.4043
H -0.7727 0.0182 -3.1983
O 3.0253 -0.7140 2.8719
H 1.4594 -1.4177 0.4050

Structure: CCC(=O)/C=C\CC(=O)O